Calculated proton affinities of C[SiH2]CC#N (gas phase, 298.15 K, machine-learned potential, ±0.017 eV)

ion formed	atom	proton affinity (eV)
C[SiH2]CC#[NH+]	N	8.449